Vibrations (computed, gas phase, harmonic)

CP(C)c1ccccc1C(C)(C)C, C12H19P

Frequencies (harmonic, cm-1): 24, 81, 95, 143, 165, 194, 196, 216, 218, 236, 263, 273, 288, 333, 335, 361, 371, 406, 418, 484, 490, 554, 563, 663, 692, 724, 741, 754, 775, 825, 861, 888, 891, 916, 948, 949, 959, 965, 973, 1003, 1044, 1054, 1070, 1078, 1140, 1158, 1188, 1236, 1244, 1281, 1301, 1309, 1317, 1333, 1395, 1397, 1427, 1464, 1466, 1467, 1476, 1479, 1483, 1490, 1498, 1508, 1509, 1520, 1531, 1609, 1636, 3026, 3027, 3029, 3031, 3032, 3096, 3098, 3109, 3110, 3116, 3117, 3125, 3125, 3130, 3131, 3175, 3185, 3201, 3230
Zero-point energy: 7.590 eV
Entropy at 298.15 K (vibrations below 60 cm^-1 counted as 60): 494.4 J/(mol K)
Rotational constants (GHz): 0.861, 0.645, 0.448

CP(C)c1ccccc1CCCc1nn[nH]n1, C12H17N4P

Frequencies (harmonic, cm-1): 17, 48, 67, 74, 90, 100, 114, 178, 190, 203, 216, 234, 255, 278, 312, 319, 361, 397, 417, 466, 485, 521, 586, 588, 670, 686, 698, 714, 724, 736, 749, 767, 792, 832, 845, 882, 889, 897, 918, 970, 971, 995, 1002, 1024, 1040, 1060, 1064, 1086, 1100, 1144, 1148, 1174, 1180, 1186, 1201, 1220, 1262, 1294, 1302, 1311, 1316, 1326, 1336, 1374, 1386, 1403, 1464, 1466, 1470, 1475, 1480, 1482, 1488, 1498, 1503, 1512, 1547, 1610, 1639, 3026, 3031, 3041, 3046, 3052, 3087, 3099, 3112, 3113, 3116, 3126, 3139, 3162, 3174, 3188, 3202, 3663
Zero-point energy: 7.638 eV
Entropy at 298.15 K (vibrations below 60 cm^-1 counted as 60): 544.9 J/(mol K)
Rotational constants (GHz): 0.627, 0.365, 0.277

CP(C)c1ccccc1Cc1cn[nH]c1C#Cc1ccncc1, C19H18N3P

Frequencies (harmonic, cm-1): 13, 13, 45, 52, 57, 65, 66, 107, 119, 155, 171, 186, 198, 205, 227, 260, 264, 291, 310, 313, 341, 382, 387, 415, 425, 451, 485, 516, 521, 537, 558, 591, 622, 671, 679, 682, 690, 701, 716, 724, 748, 758, 791, 828, 835, 836, 848, 874, 882, 888, 894, 916, 931, 956, 964, 967, 983, 1000, 1004, 1005, 1062, 1089, 1091, 1104, 1134, 1148, 1156, 1178, 1199, 1221, 1232, 1241, 1244, 1260, 1292, 1312, 1313, 1322, 1328, 1346, 1354, 1400, 1440, 1445, 1462, 1465, 1472, 1476, 1478, 1483, 1508, 1512, 1533, 1587, 1608, 1612, 1637, 1644, 2286, 3027, 3030, 3040, 3084, 3113, 3114, 3129, 3139, 3170, 3175, 3178, 3179, 3192, 3201, 3208, 3210, 3252, 3674
Zero-point energy: 8.859 eV
Entropy at 298.15 K (vibrations below 60 cm^-1 counted as 60): 637.3 J/(mol K)
Rotational constants (GHz): 0.360, 0.169, 0.134

CP(C)c1ccccc1Cl, C8H10ClP

Frequencies (harmonic, cm-1): 68, 100, 160, 178, 193, 237, 255, 284, 286, 351, 409, 447, 467, 527, 663, 691, 727, 727, 745, 763, 831, 877, 886, 922, 964, 968, 999, 1058, 1059, 1140, 1152, 1179, 1280, 1301, 1314, 1330, 1461, 1468, 1470, 1480, 1484, 1492, 1606, 1627, 3027, 3032, 3114, 3118, 3127, 3142, 3187, 3199, 3209, 3215
Zero-point energy: 4.277 eV
Entropy at 298.15 K (vibrations below 60 cm^-1 counted as 60): 420.8 J/(mol K)
Rotational constants (GHz): 1.290, 0.906, 0.579